Electron affinities of radicals, calculated (isolated molecules, 298.15 K, from a machine-learned potential, ±2 kJ/mol)

radical: anion; electron affinity (kJ/mol)
Cc1ccc(-c2cccc(OP([O])(=O)O)c2)cc1: Cc1ccc(-c2cccc(OP(=O)([O-])O)c2)cc1; 450
[O]S(=O)(=O)OC=CCC(F)(F)F: O=S(=O)([O-])OC=CCC(F)(F)F; 514
[CH2]S(=O)(=O)CC(=O)C(O)CCl: [CH2-]S(=O)(=O)CC(=O)C(O)CCl; 288
CS(=O)(=O)[CH]C(=O)C(O)CCl: CS(=O)(=O)[CH-]C(=O)C(O)CCl; 358
CS(=O)(=O)CC(=O)C([O])CCl: CS(=O)(=O)CC(=O)C([O-])CCl; 325
C=C([N]c1cnc2c(c1)CC(CCO)C2)[N+](=O)[O-]: C=C([N-]c1cnc2c(c1)CC(CCO)C2)[N+](=O)[O-]; 264
C=C(Nc1cnc2c(c1)CC(CC[O])C2)[N+](=O)[O-]: C=C(Nc1cnc2c(c1)CC(CC[O-])C2)[N+](=O)[O-]; 217
O=[N+]([O-])c1ccccc1[S]: O=[N+]([O-])c1ccccc1[S-]; 284
[NH]CC=CCC=O: [NH-]CC=CCC=O; 110
NCC=C[CH]C=O: NCC=C[CH-]C=O; 183
[CH2]C(=O)OC=CC=CO: [CH2-]C(=O)OC=CC=CO; 224
CC(=O)OC=CC=C[O]: CC(=O)OC=CC=C[O-]; 198
CC(C)(C)C(=O)[CH]C=O: CC(C)(C)C(=O)[CH-]C=O; 275
C[N]S(=O)(=O)c1onc(C(F)(F)F)c1CC(F)(F)F: C[N-]S(=O)(=O)c1onc(C(F)(F)F)c1CC(F)(F)F; 385